**Computed bond lengths and angles (gas phase, atoms numbered as in the SMILES, hydrogens last)**

**CC(=O)N[C@@H]1CCC(=O)[C@@H](N(C)C)C1**

bond: length (Å)
C1-C2: 1.509
C2=O3: 1.219
C2-N4: 1.361
N4-C5: 1.457
C5-C6: 1.528
C6-C7: 1.530
C7-C8: 1.511
C8=O9: 1.211
C8-C10: 1.532
C10-N11: 1.448
N11-C12: 1.455
N11-C13: 1.457
C10-C14: 1.537
C14-C5: 1.524

angle: value (degrees)
C1-C2-O3: 122.1
C1-C2-N4: 115.9
O3-C2-N4: 122.0
C2-N4-C5: 121.2
N4-C5-C6: 111.6
N4-C5-C14: 109.8
C6-C5-C14: 110.6
C5-C6-C7: 111.8
C6-C7-C8: 110.6
C7-C8-O9: 123.0
C7-C8-C10: 114.1
O9-C8-C10: 122.9
C8-C10-N11: 117.4
C8-C10-C14: 108.7

**CC(=O)N[C@@H]1CCC(=O)[C@@H](N)C1**

bond: length (Å)
C1-C2: 1.509
C2=O3: 1.218
C2-N4: 1.362
N4-C5: 1.458
C5-C6: 1.528
C6-C7: 1.531
C7-C8: 1.507
C8=O9: 1.211
C8-C10: 1.528
C10-N11: 1.447
C10-C12: 1.533
C12-C5: 1.523

angle: value (degrees)
C1-C2-O3: 122.3
C1-C2-N4: 115.7
O3-C2-N4: 122.0
C2-N4-C5: 121.1
N4-C5-C6: 111.4
N4-C5-C12: 109.5
C6-C5-C12: 110.9
C5-C6-C7: 111.9
C6-C7-C8: 110.0
C7-C8-O9: 123.6
C7-C8-C10: 114.6
O9-C8-C10: 121.7
C8-C10-N11: 115.2
C8-C10-C12: 108.8

**CC(=O)N[C@@H]1CCC(=O)[C@H](N)C1**

bond: length (Å)
C1-C2: 1.508
C2=O3: 1.219
C2-N4: 1.359
N4-C5: 1.450
C5-C6: 1.525
C6-C7: 1.529
C7-C8: 1.508
C8=O9: 1.211
C8-C10: 1.522
C10-N11: 1.449
C10-C12: 1.532
C12-C5: 1.520

angle: value (degrees)
C1-C2-O3: 122.2
C1-C2-N4: 115.8
O3-C2-N4: 122.0
C2-N4-C5: 121.5
N4-C5-C6: 111.9
N4-C5-C12: 109.6
C6-C5-C12: 110.4
C5-C6-C7: 110.4
C6-C7-C8: 111.2
C7-C8-O9: 122.9
C7-C8-C10: 115.6
O9-C8-C10: 121.5
C8-C10-N11: 110.5
C8-C10-C12: 109.9

**CC(=O)N[C@@H]1CCC(=O)[C@H](OC(C)=O)C1**

bond: length (Å)
C1-C2: 1.508
C2=O3: 1.219
C2-N4: 1.361
N4-C5: 1.449
C5-C6: 1.522
C6-C7: 1.532
C7-C8: 1.510
C8=O9: 1.207
C8-C10: 1.522
C10-O11: 1.417
O11-C12: 1.355
C12-C13: 1.496
C12=O14: 1.202
C10-C15: 1.521
C15-C5: 1.529

angle: value (degrees)
C1-C2-O3: 122.3
C1-C2-N4: 115.9
O3-C2-N4: 121.9
C2-N4-C5: 121.2
N4-C5-C6: 110.0
N4-C5-C15: 111.2
C6-C5-C15: 111.2
C5-C6-C7: 111.0
C6-C7-C8: 109.9
C7-C8-O9: 123.9
C7-C8-C10: 113.4
O9-C8-C10: 122.6
C8-C10-O11: 110.9
C8-C10-C15: 109.1